Bond dissociation enthalpies (computed, isolated molecules, 298.15 K, ±0.5 kcal/mol)

Nc1cc2cccc(Cc3ccccc3)c2[nH]1:

bond,radicals formed,bond dissociation enthalpy (kcal/mol)
C-N,amino radical ([NH2]) + [c]1cc2cccc(Cc3ccccc3)c2[nH]1,109.7
C-C,Nc1cc2ccc[c]c2[nH]1 + benzyl radical ([CH2]c1ccccc1),93.8
C-C,[CH2]c1cccc2cc(N)[nH]c12 + phenyl radical ([c]1ccccc1),91.8
N-H,[NH]c1cc2cccc(Cc3ccccc3)c2[nH]1 + hydrogen atom ([H]),80.0
C-H,Nc1[c]c2cccc(Cc3ccccc3)c2[nH]1 + hydrogen atom ([H]),120.1
C-H,Nc1cc2[c]ccc(Cc3ccccc3)c2[nH]1 + hydrogen atom ([H]),113.1
C-H,Nc1cc2c[c]cc(Cc3ccccc3)c2[nH]1 + hydrogen atom ([H]),112.8
C-H,Nc1cc2cc[c]c(Cc3ccccc3)c2[nH]1 + hydrogen atom ([H]),113.1
C-H,Nc1cc2cccc([CH]c3ccccc3)c2[nH]1 + hydrogen atom ([H]),83.9
C-H,Nc1cc2cccc(Cc3[c]cccc3)c2[nH]1 + hydrogen atom ([H]),112.8
C-H,Nc1cc2cccc(Cc3c[c]ccc3)c2[nH]1 + hydrogen atom ([H]),112.5
C-H,Nc1cc2cccc(Cc3cc[c]cc3)c2[nH]1 + hydrogen atom ([H]),112.9
N-H,NC1=Cc2cccc(Cc3ccccc3)c2[N]1 + hydrogen atom ([H]),83.7

C=Cc1cccc(-c2ccc(C#N)cc2)c1:

bond,radicals formed,bond dissociation enthalpy (kcal/mol)
C-C,vinyl radical ([CH]=C) + N#Cc1ccc(-c2c[c]ccc2)cc1,116.1
C-C,C=Cc1c[c]ccc1 + N#Cc1cc[c]cc1,118.7
C-C,C=Cc1cccc(-c2cc[c]cc2)c1 + [C]#N,134.2
C-H,[CH]=Cc1cccc(-c2ccc(C#N)cc2)c1 + hydrogen atom ([H]),110.9
C-H,C=[C]c1cccc(-c2ccc(C#N)cc2)c1 + hydrogen atom ([H]),103.4
C-H,C=Cc1[c]ccc(-c2ccc(C#N)cc2)c1 + hydrogen atom ([H]),112.6
C-H,C=Cc1c[c]cc(-c2ccc(C#N)cc2)c1 + hydrogen atom ([H]),112.8
C-H,C=Cc1cc[c]c(-c2ccc(C#N)cc2)c1 + hydrogen atom ([H]),112.9
C-H,C=Cc1cccc(-c2[c]cc(C#N)cc2)c1 + hydrogen atom ([H]),113.2
C-H,C=Cc1cccc(-c2c[c]c(C#N)cc2)c1 + hydrogen atom ([H]),114.4
C-H,C=Cc1[c]c(-c2ccc(C#N)cc2)ccc1 + hydrogen atom ([H]),112.1

CSCOC(=O)C(O)C(=O)O:

bond,radicals formed,bond dissociation enthalpy (kcal/mol)
C-S,methyl radical ([CH3]) + O=C(O)C(O)C(=O)OC[S],74.6
C-S,C[S] + [CH2]OC(=O)C(O)C(=O)O,73.6
C-O,[CH2]SC + [O]C(=O)C(O)C(=O)O,84.4
C-O,CSC[O] + O=[C]C(O)C(=O)O,98.5
C-C,CSCO[C]=O + O=C(O)[CH]O,74.8
C-O,CSCOC(=O)[CH]C(=O)O + hydroxyl radical ([OH]),86.8
C-C,CSCOC(=O)[CH]O + O=[C]O,74.4
C-O,CSCOC(=O)C(O)[C]=O + hydroxyl radical ([OH]),110.1
C-H,[CH2]SCOC(=O)C(O)C(=O)O + hydrogen atom ([H]),95.2
C-H,CS[CH]OC(=O)C(O)C(=O)O + hydrogen atom ([H]),95.5
C-H,CSCOC(=O)[C](O)C(=O)O + hydrogen atom ([H]),77.6
O-H,CSCOC(=O)C([O])C(=O)O + hydrogen atom ([H]),112.1
O-H,CSCOC(=O)C(O)C([O])=O + hydrogen atom ([H]),111.9

CN(C)c1ccc(OC(F)(F)F)[nH]1:

bond,radicals formed,bond dissociation enthalpy (kcal/mol)
C-N,methyl radical ([CH3]) + C[N]c1ccc(OC(F)(F)F)[nH]1,60.7
C-N,C[N]C + FC(F)(F)Oc1cc[c][nH]1,101.7
C-O,CN(C)c1cc[c][nH]1 + [O]C(F)(F)F,115.0
C-O,CN(C)c1ccc([O])[nH]1 + F[C](F)F,57.1
C-F,CN(C)c1ccc(O[C](F)F)[nH]1 + fluorine atom ([F]),128.4
C-H,[CH2]N(C)c1ccc(OC(F)(F)F)[nH]1 + hydrogen atom ([H]),91.6
C-H,CN(C)c1[c]cc(OC(F)(F)F)[nH]1 + hydrogen atom ([H]),119.8
C-H,CN(C)c1c[c]c(OC(F)(F)F)[nH]1 + hydrogen atom ([H]),120.6
N-H,CN(C)C1=CC=C(OC(F)(F)F)[N]1 + hydrogen atom ([H]),69.7

C#CN1CCCCC1=O:

bond,radicals formed,bond dissociation enthalpy (kcal/mol)
C-N,[C]#C + O=C1CCCC[N]1,121.4
C-H,[C]#CN1CCCCC1=O + hydrogen atom ([H]),123.3
C-H,C#CN1[CH]CCCC1=O + hydrogen atom ([H]),93.3
C-H,C#CN1C[CH]CCC1=O + hydrogen atom ([H]),99.6
C-H,C#CN1CC[CH]CC1=O + hydrogen atom ([H]),98.7
C-H,C#CN1CCC[CH]C1=O + hydrogen atom ([H]),92.9

OCC(Br)CCl:

bond,radicals formed,bond dissociation enthalpy (kcal/mol)
C-O,hydroxyl radical ([OH]) + [CH2]C(Br)CCl,93.6
C-C,[CH2]O + ClC[CH]Br,87.4
C-Br,OC[CH]CCl + bromine atom ([Br]),71.3
C-C,OC[CH]Br + [CH2]Cl,89.2
C-Cl,[CH2]C(Br)CO + chlorine atom ([Cl]),81.9
O-H,[O]CC(Br)CCl + hydrogen atom ([H]),107.2
C-H,O[CH]C(Br)CCl + hydrogen atom ([H]),93.1
C-H,OC[C](Br)CCl + hydrogen atom ([H]),98.9
C-H,OCC(Br)[CH]Cl + hydrogen atom ([H]),96.0

N#Cc1nc(C(F)(F)F)c[nH]1:

bond,radicals formed,bond dissociation enthalpy (kcal/mol)
C-C,[C]#N + FC(F)(F)c1c[nH][c]n1,133.6
C-C,N#Cc1n[c]c[nH]1 + F[C](F)F,114.0
C-F,N#Cc1nc([C](F)F)c[nH]1 + fluorine atom ([F]),121.5
C-H,N#Cc1nc(C(F)(F)F)[c][nH]1 + hydrogen atom ([H]),122.5
N-H,N#CC1=NC(C(F)(F)F)=C[N]1 + hydrogen atom ([H]),100.7

COC(=O)c1ccc(N)[nH]1:

bond,radicals formed,bond dissociation enthalpy (kcal/mol)
C-O,methyl radical ([CH3]) + Nc1ccc(C([O])=O)[nH]1,81.1
C-O,methoxy radical (C[O]) + Nc1ccc([C]=O)[nH]1,99.7
C-C,CO[C]=O + Nc1cc[c][nH]1,119.1
C-N,COC(=O)c1cc[c][nH]1 + amino radical ([NH2]),109.4
C-H,[CH2]OC(=O)c1ccc(N)[nH]1 + hydrogen atom ([H]),98.7
C-H,COC(=O)c1[c]cc(N)[nH]1 + hydrogen atom ([H]),119.9
C-H,COC(=O)c1c[c]c(N)[nH]1 + hydrogen atom ([H]),119.9
N-H,COC(=O)c1ccc([NH])[nH]1 + hydrogen atom ([H]),80.2
N-H,COC(=O)C1=CC=C(N)[N]1 + hydrogen atom ([H]),83.4